**Vibrations (computed, isolated molecules, harmonic)**

C1CN[C@@H]2N[C@@H]3NCCC[C@H]3[C@@H]2NC1, C10H20N4:

Vibrational wavenumbers, cm⁻¹: 47, 95, 155, 186, 215, 268, 279, 306, 342, 354, 372, 387, 449, 470, 496, 517, 561, 607, 624, 690, 727, 824, 832, 847, 853, 863, 886, 896, 924, 936, 964, 983, 990, 1006, 1066, 1080, 1087, 1096, 1125, 1134, 1153, 1162, 1165, 1185, 1197, 1208, 1217, 1236, 1260, 1271, 1276, 1293, 1310, 1315, 1335, 1345, 1358, 1362, 1370, 1376, 1386, 1395, 1400, 1412, 1423, 1439, 1457, 1474, 1477, 1486, 1488, 1497, 1499, 1505, 1512, 1518, 2896, 2942, 2943, 2952, 2993, 3019, 3020, 3026, 3032, 3039, 3063, 3075, 3081, 3087, 3090, 3093, 3448, 3512, 3514, 3519
Zero-point energy: 196.8 kcal/mol
Entropy at 298.15 K (vibrations below 60 cm^-1 counted as 60): 439.2 J/(mol K)
Rotational constants (GHz): 1.585, 0.441, 0.363

C1CN[C@@H]2N[C@H]3NCCC[C@@H]3[C@H]2NC1, C10H20N4:

Vibrational wavenumbers, cm⁻¹: 45, 69, 121, 170, 191, 208, 291, 314, 341, 354, 380, 408, 437, 458, 485, 504, 534, 562, 617, 624, 735, 774, 810, 827, 858, 867, 885, 915, 925, 942, 963, 990, 999, 1019, 1073, 1090, 1096, 1115, 1121, 1135, 1137, 1156, 1166, 1181, 1189, 1198, 1217, 1231, 1248, 1253, 1285, 1295, 1300, 1313, 1327, 1346, 1352, 1363, 1375, 1377, 1379, 1391, 1408, 1415, 1426, 1439, 1459, 1482, 1485, 1492, 1500, 1504, 1509, 1514, 1516, 1530, 2868, 2918, 2934, 2944, 2973, 2996, 3023, 3028, 3039, 3043, 3058, 3077, 3084, 3089, 3092, 3095, 3487, 3517, 3529, 3530
Zero-point energy: 196.3 kcal/mol
Entropy at 298.15 K (vibrations below 60 cm^-1 counted as 60): 448.1 J/(mol K)
Rotational constants (GHz): 1.517, 0.453, 0.370

C1CN[C@@H]2NCC[C@@H]3SCNC[C@@]23C1, C10H19N3S:

Vibrational wavenumbers, cm⁻¹: 114, 122, 180, 189, 191, 268, 283, 316, 331, 352, 367, 372, 421, 441, 458, 497, 522, 570, 590, 641, 684, 710, 755, 767, 813, 835, 859, 888, 890, 906, 921, 952, 972, 997, 1022, 1034, 1039, 1061, 1082, 1130, 1137, 1154, 1158, 1178, 1182, 1190, 1208, 1222, 1231, 1247, 1274, 1298, 1306, 1312, 1337, 1345, 1353, 1355, 1376, 1382, 1390, 1395, 1401, 1428, 1469, 1470, 1483, 1490, 1494, 1501, 1504, 1508, 1513, 1516, 2926, 2931, 2977, 3000, 3018, 3040, 3047, 3050, 3058, 3081, 3084, 3086, 3098, 3105, 3124, 3130, 3505, 3532, 3534
Zero-point energy: 186.8 kcal/mol
Entropy at 298.15 K (vibrations below 60 cm^-1 counted as 60): 437.4 J/(mol K)
Rotational constants (GHz): 0.939, 0.598, 0.448

C1CN[C@@H]2NCC[C@@H]3SCNC[C@]23C1, C10H19N3S:

Vibrational wavenumbers, cm⁻¹: 118, 132, 174, 184, 196, 263, 291, 323, 338, 362, 372, 386, 424, 436, 440, 503, 509, 555, 579, 635, 678, 712, 775, 786, 811, 829, 866, 889, 897, 907, 920, 943, 962, 1008, 1021, 1032, 1050, 1085, 1089, 1116, 1143, 1152, 1164, 1168, 1188, 1190, 1206, 1233, 1241, 1250, 1271, 1299, 1304, 1317, 1333, 1343, 1362, 1362, 1375, 1379, 1382, 1394, 1396, 1432, 1466, 1475, 1480, 1489, 1493, 1501, 1506, 1511, 1517, 1522, 2781, 2936, 2936, 3010, 3018, 3046, 3056, 3061, 3081, 3088, 3089, 3089, 3094, 3107, 3124, 3137, 3509, 3511, 3525
Zero-point energy: 186.8 kcal/mol
Entropy at 298.15 K (vibrations below 60 cm^-1 counted as 60): 436.4 J/(mol K)
Rotational constants (GHz): 0.914, 0.600, 0.456

C1CN[C@@H]2NCC[C@H]3SCNC[C@@]23C1, C10H19N3S:

Vibrational wavenumbers, cm⁻¹: 103, 113, 167, 187, 222, 253, 271, 309, 336, 342, 367, 393, 421, 440, 448, 488, 505, 552, 593, 637, 657, 716, 764, 781, 822, 852, 867, 879, 889, 920, 939, 960, 967, 980, 1016, 1026, 1042, 1061, 1084, 1116, 1126, 1147, 1158, 1180, 1190, 1193, 1214, 1229, 1242, 1265, 1265, 1278, 1305, 1319, 1327, 1341, 1354, 1364, 1373, 1376, 1388, 1393, 1407, 1418, 1477, 1478, 1480, 1492, 1496, 1501, 1501, 1502, 1516, 1532, 2939, 2953, 2966, 2998, 3014, 3020, 3028, 3036, 3060, 3075, 3084, 3088, 3089, 3092, 3110, 3128, 3519, 3529, 3542
Zero-point energy: 186.7 kcal/mol
Entropy at 298.15 K (vibrations below 60 cm^-1 counted as 60): 439.2 J/(mol K)
Rotational constants (GHz): 0.917, 0.601, 0.497

C1CN[C@@H]2NCC[C@H]3SCNC[C@]23C1, C10H19N3S:

Vibrational wavenumbers, cm⁻¹: 115, 134, 166, 183, 225, 245, 291, 308, 323, 356, 364, 394, 428, 444, 478, 495, 544, 584, 593, 631, 662, 717, 790, 810, 832, 844, 863, 884, 898, 927, 935, 946, 957, 984, 1007, 1017, 1057, 1081, 1113, 1122, 1138, 1139, 1154, 1168, 1195, 1200, 1216, 1232, 1246, 1268, 1271, 1296, 1302, 1305, 1316, 1341, 1355, 1366, 1374, 1382, 1388, 1399, 1412, 1434, 1454, 1476, 1480, 1486, 1494, 1496, 1505, 1512, 1515, 1525, 2905, 2922, 2940, 2950, 2976, 3023, 3043, 3051, 3054, 3083, 3087, 3094, 3107, 3110, 3126, 3138, 3513, 3514, 3532
Zero-point energy: 186.9 kcal/mol
Entropy at 298.15 K (vibrations below 60 cm^-1 counted as 60): 435.7 J/(mol K)
Rotational constants (GHz): 0.881, 0.617, 0.458